**Bond dissociation enthalpy by substituent, calculated (gas phase, 298.15 K, ±2 kJ/mol)**

substituent: molecule | product | bond dissociation enthalpy (kJ/mol)
methylsulfinyl: COCN(C)C(=O)CS(C)=O | [CH2]N(COC)C(=O)CS(C)=O + [H] | 389.7
hydroxymethyl: COCN(C)C(=O)CCO | [CH2]N(COC)C(=O)CCO + [H] | 391.8
chloro: COCN(C)C(=O)CCl | [CH2]N(COC)C(=O)CCl + [H] | 392.4
methoxy: COCC(=O)N(C)COC | [CH2]N(COC)C(=O)COC + [H] | 393.0
fluoro: COCN(C)C(=O)CF | [CH2]N(COC)C(=O)CF + [H] | 394.6

2-hydroxyethyl: OCCCc1cccc(S)c1 | OCCCc1cc[c]c(S)c1 + [H] | 472.9
H: Cc1cccc(S)c1 | Cc1cc[c]c(S)c1 + [H] | 473.3
4-fluorophenyl: Fc1ccc(Cc2cccc(S)c2)cc1 | Fc1ccc(Cc2cc[c]c(S)c2)cc1 + [H] | 473.4
chloro: Sc1cccc(CCl)c1 | Sc1[c]ccc(CCl)c1 + [H] | 473.4
hydroxymethyl: OCCc1cccc(S)c1 | OCCc1cc[c]c(S)c1 + [H] | 473.6

trifluoromethyl: CP(C)CNC(=O)C(N)C(F)(F)F | CP(C)C[N]C(=O)C(N)C(F)(F)F + [H] | 433.3
H: CP(C)CNC(=O)CN | CP(C)C[N]C(=O)CN + [H] | 437.1
4-chlorophenyl: CP(C)CNC(=O)C(N)c1ccc(Cl)cc1 | CP(C)C[N]C(=O)C(N)c1ccc(Cl)cc1 + [H] | 439.3
methoxymethyl: COCC(N)C(=O)NCP(C)C | COCC(N)C(=O)[N]CP(C)C + [H] | 444.2
aminomethyl: CP(C)CNC(=O)C(N)CN | CP(C)C[N]C(=O)C(N)CN + [H] | 450.8